## Isomers, calculated (gas phase, 298.15 K)

### C7H12O6 (±0.01 eV)

isomer: relative enthalpy (eV)
CC(=O)O[C@H](O)[C@@H](O)CCC(=O)O: 0.000
CC(=O)O[C@H](O)[C@H](O)CCC(=O)O: 0.026

### C13H22N2O4 (±0.013 eV)

CC(=O)[C@H]1CC[C@H]2N[C@](CCO)([N+](=O)[O-])CC[C@@H]2C1: 0.000
CC(=O)[C@H]1CC[C@H]2N[C@@](CCO)([N+](=O)[O-])CC[C@@H]2C1: 0.358
CC(=O)[C@H]1CC[C@H]2N[C@](CCO)([N+](=O)[O-])CC[C@H]2C1: 0.370
CC(=O)[C@H]1CC[C@H]2N[C@@](CCO)([N+](=O)[O-])CC[C@H]2C1: 0.394

### C11H11ClF3NO (±0.012 eV)

CO/C(CC(F)(F)F)=N/Cc1ccc(Cl)cc1: 0.000
CO/C(CC(F)(F)F)=N\Cc1ccc(Cl)cc1: 0.197

### C11H18O2S (±0.03 eV)

COC(=O)[C@H]1CCC[C@H]2CSC[C@@H]2C1: 0.000
C1CC[C@]23CCCO[C@H]2SCO[C@H]3C1: 0.716
C=C[C@H](S/C=C\CC(=O)O)C(C)(C)C: 0.812
C1CC[C@]23CSCO[C@@H]2COC[C@@H]3C1: 0.826
C=C[C@H](S/C=C/C(=O)OC)C(C)(C)C: 1.157

### C14H28N2Si (±0.012 eV)

C[Si](C)(C)[C@]12CCC[C@H]3NCCC[C@@]31C[C@@H]2N: 0.000
C[Si](C)(C)[C@]12CCC[C@H]3NCCC[C@]31C[C@@H]2N: 0.753
C[Si](C)(C)[C@]12CCC[C@H]3NCCC[C@]31C[C@H]2N: 0.781
C[Si](C)(C)[C@]12CCC[C@@H]3NCCC[C@]31C[C@H]2N: 2.080

### C7H15N3O (±0.009 eV)

CN(C)[C@H]1NCC[C@@H]1/C=N/O: 0.000
CN(C)[C@H]1NCC[C@H]1/C=N/O: 0.012
CN(C)[C@H]1NCC[C@@H]1/C=N\O: 0.029
CN(C)[C@H]1NCC[C@H]1/C=N\O: 0.035

### C12H15NO2 (±0.011 eV)

CC(C)/C=N/C(=O)COc1ccccc1: 0.000
CC(C)/C=N\C(=O)COc1ccccc1: 0.051

### C11H6F3N5O2 (±0.04 eV)

O=Cc1cc(NC(=O)c2cccnc2C(F)(F)F)nnn1: 0.000
C/C=C/c1c(C#N)cnc(C(F)(F)F)c1Oc1nnno1: 1.624